## Vibrations (calculated, isolated molecules, harmonic)

### O/N=C/[C@]12CCCC[C@H]1NCNC2, C9H17N3O

Frequencies (harmonic, cm-1): 69, 109, 162, 173, 181, 227, 268, 318, 336, 346, 362, 396, 414, 444, 477, 480, 517, 560, 621, 656, 771, 795, 808, 858, 868, 882, 922, 924, 952, 966, 984, 998, 1017, 1036, 1063, 1085, 1104, 1125, 1142, 1147, 1174, 1193, 1232, 1246, 1255, 1285, 1304, 1327, 1341, 1349, 1364, 1373, 1377, 1389, 1395, 1401, 1407, 1440, 1484, 1485, 1492, 1495, 1497, 1502, 1512, 1515, 1697, 3002, 3007, 3017, 3034, 3043, 3048, 3059, 3062, 3079, 3080, 3084, 3095, 3099, 3117, 3509, 3527, 3844
Zero-point energy: 168.4 kcal/mol
Entropy at 298.15 K (vibrations below 60 cm^-1 counted as 60): 437.6 J/(mol K)
Rotational constants (GHz): 1.145, 0.678, 0.537

### O/N=C\[C@]12CCCC[C@H]1NCNC2, C9H17N3O

Frequencies (harmonic, cm-1): 67, 130, 162, 180, 185, 224, 263, 311, 344, 375, 400, 405, 431, 444, 484, 523, 553, 600, 628, 700, 759, 788, 809, 847, 854, 870, 895, 908, 925, 932, 981, 994, 1005, 1025, 1061, 1080, 1105, 1122, 1142, 1148, 1172, 1188, 1223, 1245, 1257, 1299, 1317, 1340, 1347, 1355, 1365, 1371, 1376, 1388, 1391, 1396, 1397, 1409, 1486, 1490, 1490, 1496, 1497, 1505, 1508, 1515, 1700, 3006, 3016, 3018, 3035, 3043, 3057, 3061, 3078, 3083, 3095, 3096, 3118, 3134, 3140, 3502, 3516, 3840
Zero-point energy: 168.7 kcal/mol
Entropy at 298.15 K (vibrations below 60 cm^-1 counted as 60): 433.1 J/(mol K)
Rotational constants (GHz): 1.044, 0.802, 0.571

### C[SiH2][S@](C)=O, C2H8OSSi

Frequencies (harmonic, cm-1): 66, 119, 141, 198, 219, 233, 321, 441, 502, 636, 680, 694, 744, 886, 892, 943, 953, 966, 1046, 1293, 1328, 1450, 1460, 1467, 1481, 2239, 2258, 3036, 3043, 3133, 3136, 3140, 3150
Zero-point energy: 60.5 kcal/mol
Entropy at 298.15 K (vibrations below 60 cm^-1 counted as 60): 369.1 J/(mol K)
Rotational constants (GHz): 5.221, 2.152, 1.703

### C=C[C@H](S/C=C/Br)c1ccc(C#N)cc1, C12H10BrNS

Frequencies (harmonic, cm-1): 21, 32, 40, 63, 88, 98, 114, 134, 184, 204, 245, 258, 290, 322, 368, 388, 406, 475, 499, 549, 564, 632, 653, 729, 736, 750, 776, 796, 837, 850, 854, 875, 943, 948, 963, 978, 991, 1011, 1040, 1124, 1148, 1192, 1198, 1202, 1222, 1242, 1284, 1290, 1321, 1325, 1357, 1442, 1462, 1546, 1603, 1613, 1660, 1683, 2282, 3076, 3145, 3166, 3177, 3188, 3189, 3211, 3212, 3222, 3241
Zero-point energy: 115.4 kcal/mol
Entropy at 298.15 K (vibrations below 60 cm^-1 counted as 60): 535.0 J/(mol K)
Rotational constants (GHz): 1.349, 0.121, 0.117

### C=C[C@H](S/C=C\Br)c1ccc(C#N)cc1, C12H10BrNS

Frequencies (harmonic, cm-1): 20, 31, 43, 55, 78, 91, 119, 143, 177, 196, 255, 294, 356, 376, 404, 407, 473, 493, 528, 550, 564, 634, 652, 653, 662, 737, 753, 795, 827, 849, 854, 877, 892, 943, 964, 978, 991, 1013, 1040, 1124, 1148, 1167, 1197, 1201, 1221, 1242, 1283, 1303, 1320, 1324, 1357, 1442, 1461, 1546, 1610, 1613, 1659, 1682, 2281, 3071, 3142, 3165, 3171, 3187, 3189, 3210, 3211, 3237, 3240
Zero-point energy: 115.5 kcal/mol
Entropy at 298.15 K (vibrations below 60 cm^-1 counted as 60): 532.5 J/(mol K)
Rotational constants (GHz): 0.799, 0.154, 0.136

### Br[C@H]1CCC[C@H]1Br, C5H8Br2

Frequencies (harmonic, cm-1): 98, 99, 138, 240, 279, 340, 480, 612, 701, 757, 809, 895, 902, 955, 972, 1021, 1052, 1136, 1141, 1199, 1230, 1240, 1268, 1295, 1300, 1330, 1346, 1356, 1488, 1495, 1516, 3044, 3077, 3079, 3085, 3119, 3132, 3141, 3148
Zero-point energy: 76.5 kcal/mol
Entropy at 298.15 K (vibrations below 60 cm^-1 counted as 60): 375.9 J/(mol K)
Rotational constants (GHz): 1.578, 0.845, 0.617